**Isomers (computed, gas phase, 298.15 K, from a machine-learned potential, ±0.2 kcal/mol)**

C5H7FO2:

isomer: enthalpy above the lowest of these (kcal/mol)
O=C(/C=C/F)CCO: 0.0
O=C(/C=C\F)CCO: 0.9

C15H18O:

CC(=O)C/C(=C\Cc1ccccc1)C1CC1: 0.0
CC(=O)C/C(=C/Cc1ccccc1)C1CC1: 1.2